Conformers, calculated (isolated molecules, atoms numbered as in the SMILES, hydrogens last, ±0.4 kJ/mol)

C#CC[C@@H](C)c1cncc(S[C@@H]2CC(C)(C)C[C@@H]2C)c1C#C:

conformer	shape	energy above the lowest (kJ/mol)
1	C2-C3-C4-C5 62°; C3-C4-C6-C7 -101°; C9-C10-S11-C12 123°; C10-S11-C12-C13 -47°	0.0
2	C2-C3-C4-C5 -64°; C3-C4-C6-C7 -99°; C9-C10-S11-C12 47°; C10-S11-C12-C13 176°	2.7
3	C2-C3-C4-C5 -178°; C3-C4-C6-C7 122°; C9-C10-S11-C12 -117°; C10-S11-C12-C13 175°	4.1
4	C2-C3-C4-C5 178°; C3-C4-C6-C7 -61°; C9-C10-S11-C12 -117°; C10-S11-C12-C13 -154°	4.3
5	C2-C3-C4-C5 65°; C3-C4-C6-C7 -42°; C9-C10-S11-C12 111°; C10-S11-C12-C13 -71°	5.6

C#CC[C@@H](C)c1cncc(S[C@@H]2CC(C)(C)C[C@H]2C)c1C#C:

conformer	shape	energy above the lowest (kJ/mol)
1	C2-C3-C4-C5 62°; C3-C4-C6-C7 -101°; C9-C10-S11-C12 -110°; C10-S11-C12-C13 177°	0.0
2	C2-C3-C4-C5 179°; C3-C4-C6-C7 -32°; C9-C10-S11-C12 111°; C10-S11-C12-C13 -66°	1.3
3	C2-C3-C4-C5 63°; C3-C4-C6-C7 -62°; C9-C10-S11-C12 112°; C10-S11-C12-C13 -68°	1.8
4	C2-C3-C4-C5 61°; C3-C4-C6-C7 -101°; C9-C10-S11-C12 -80°; C10-S11-C12-C13 -67°	3.5
5	C2-C3-C4-C5 176°; C3-C4-C6-C7 117°; C9-C10-S11-C12 -12°; C10-S11-C12-C13 -70°	3.7